Calculated conformers (gas phase, atoms numbered as in the SMILES, hydrogens last, ±0.4 kJ/mol)

**C=C[C@H](N/C=C\C#CC)C1CCC1**

| conformer | shape | relative energy (kJ/mol) |
| --- | --- | --- |
| 1 | C1-C2-C3-N4 1°; C2-C3-N4-C5 80°; C3-N4-C5-C6 -150°; C2-C3-C10-C11 -179° | 0.0 |
| 2 | C1-C2-C3-N4 -6°; C2-C3-N4-C5 155°; C3-N4-C5-C6 153°; C2-C3-C10-C11 -65° | 1.5 |
| 3 | C1-C2-C3-N4 -121°; C2-C3-N4-C5 64°; C3-N4-C5-C6 -155°; C2-C3-C10-C11 -66° | 2.1 |
| 4 | C1-C2-C3-N4 4°; C2-C3-N4-C5 76°; C3-N4-C5-C6 -153°; C2-C3-C10-C11 75° | 2.7 |
| 5 | C1-C2-C3-N4 -117°; C2-C3-N4-C5 71°; C3-N4-C5-C6 -152°; C2-C3-C10-C11 176° | 5.0 |

**COC(=O)[SiH2]CCF**

| conformer | shape | relative energy (kJ/mol) |
| --- | --- | --- |
| 1 | C1-O2-C3-O4 0°; O2-C3-Si5-C6 -167°; C3-Si5-C6-C7 54°; Si5-C6-C7-F8 51° | 0.0 |
| 2 | C1-O2-C3-O4 0°; O2-C3-Si5-C6 -159°; C3-Si5-C6-C7 50°; Si5-C6-C7-F8 49° | 0.1 |
| 3 | C1-O2-C3-O4 0°; O2-C3-Si5-C6 -174°; C3-Si5-C6-C7 -65°; Si5-C6-C7-F8 -178° | 0.1 |
| 4 | C1-O2-C3-O4 0°; O2-C3-Si5-C6 -168°; C3-Si5-C6-C7 -179°; Si5-C6-C7-F8 -180° | 3.6 |
| 5 | C1-O2-C3-O4 0°; O2-C3-Si5-C6 -78°; C3-Si5-C6-C7 62°; Si5-C6-C7-F8 178° | 4.0 |

**N#COB(O)Oc1sc(C(=O)N[C@H](Cl)B(O)O)nc1Cl**

| conformer | shape | relative energy (kJ/mol) |
| --- | --- | --- |
| 1 | C2-O3-B4-O5 1°; O3-B4-O5-H21 -180°; O3-B4-O6-C7 1°; B4-O6-C7-S8 -10°; S8-C9-C10-O11 0° | 0.0 |
| 2 | C2-O3-B4-O5 0°; O3-B4-O5-H21 0°; O3-B4-O6-C7 -180°; B4-O6-C7-S8 -2°; S8-C9-C10-O11 1° | 0.5 |
| 3 | C2-O3-B4-O5 -180°; O3-B4-O5-H21 2°; O3-B4-O6-C7 -174°; B4-O6-C7-S8 -114°; S8-C9-C10-O11 -1° | 3.0 |
| 4 | C2-O3-B4-O5 0°; O3-B4-O5-H21 0°; O3-B4-O6-C7 -180°; B4-O6-C7-S8 -4°; S8-C9-C10-O11 -1° | 8.9 |
| 5 | C2-O3-B4-O5 -179°; O3-B4-O5-H21 0°; O3-B4-O6-C7 -180°; B4-O6-C7-S8 9°; S8-C9-C10-O11 1° | 13.7 |

**CN(C)c1cnc(OCBr)cc1[Si](C)(C)[C@H](N)S(=O)(=O)CC(F)F**

| conformer | shape | relative energy (kJ/mol) |
| --- | --- | --- |
| 1 | C1-N2-C4-C5 81°; N6-C7-O8-C9 -10°; C7-O8-C9-Br10 -80°; C11-C12-Si13-C14 -122°; C12-Si13-C16-N17 87° | 0.0 |
| 2 | C1-N2-C4-C5 -88°; N6-C7-O8-C9 -10°; C7-O8-C9-Br10 -79°; C11-C12-Si13-C14 22°; C12-Si13-C16-N17 61° | 11.3 |
| 3 | C1-N2-C4-C5 74°; N6-C7-O8-C9 -8°; C7-O8-C9-Br10 -79°; C11-C12-Si13-C14 1°; C12-Si13-C16-N17 -74° | 12.4 |
| 4 | C1-N2-C4-C5 -95°; N6-C7-O8-C9 -9°; C7-O8-C9-Br10 -79°; C11-C12-Si13-C14 -67°; C12-Si13-C16-N17 -160° | 17.6 |
| 5 | C1-N2-C4-C5 -68°; N6-C7-O8-C9 -10°; C7-O8-C9-Br10 -79°; C11-C12-Si13-C14 -4°; C12-Si13-C16-N17 179° | 18.2 |